## Computed proton affinities (gas phase, 298.15 K, ±2 kJ/mol)

### C[Si](C)(C)C1COC(=O)C1C1CCC1

ion formed	atom	proton affinity (kJ/mol)
C[Si](C)(C)C1COC(=[OH+])C1C1CCC1	O	874.2
C[Si](C)(C)C1C[OH+]C(=O)C1C1CCC1	O	797.8

### C[Si](C)(C)C1COC(=O)C1Cc1ccccc1

ion formed	atom	proton affinity (kJ/mol)
C[Si](C)(C)C1COC(=[OH+])C1Cc1ccccc1	O	889.8
C[Si](C)(C)C1C[OH+]C(=O)C1Cc1ccccc1	O	799.7

### N#CC1C(=O)OCC1F

ion formed	atom	proton affinity (kJ/mol)
N#CC1C(=[OH+])OCC1F	O	764.7
[NH+]#CC1C(=O)OCC1F	N	763.9
N#CC1C(=O)[OH+]CC1F	O	682.7

### N#CC1CCOC1=O

ion formed	atom	proton affinity (kJ/mol)
N#CC1CCOC1=[OH+]	O	784.8
[NH+]#CC1CCOC1=O	N	775.5
N#CC1CC[OH+]C1=O	O	705.3

### N#CC1COC(=O)C1

ion formed	atom	proton affinity (kJ/mol)
N#CC1COC(=[OH+])C1	O	792.9
[NH+]#CC1COC(=O)C1	N	756.0

### N#CC1COC(=O)C1c1ccc(N)cc1

ion formed	atom	proton affinity (kJ/mol)
N#CC1COC(=O)C1c1ccc([NH3+])cc1	N	866.0
N#CC1COC(=[OH+])C1c1ccc(N)cc1	O	836.1
[NH+]#CC1COC(=O)C1c1ccc(N)cc1	N	790.8